# Heats of reaction (computed, gas phase, 298.15 K, ±2 kJ/mol)

reaction	reaction enthalpy (kJ/mol)	Gibbs energy of reaction (kJ/mol)	log10 K
FC1CCCC1C(Br)CBr -> C=CC1CCCC1F + BrBr	127	76	-13.4
CCC1CCCC1F -> C=CC1CCCC1F + [H][H]	126	90	-15.7
C=CC1CCC(Cl)C1F + Cl -> C=CC1CCCC1F + ClCl	126	121	-21.2
FC1CCCC1C1CC=CCC1 -> C=CC1CCCC1F + C=CC=C	165	103	-18.1
FC1CCCC1CCBr -> C=CC1CCCC1F + Br	74	28	-5.0
OCCC1CCCC1F -> C=CC1CCCC1F + O	37	-10	1.8
C=C + CC1CCCC1F -> C=CC1CCCC1F + C	-20	-17	3.0
CC(Br)C1CCCC1F -> C=CC1CCCC1F + Br	83	37	-6.5
C=CC(CCCl)N=C=O -> C=CC(C=C)N=C=O + Cl	69	25	-4.4
C=CC(CCO)N=C=O -> C=CC(C=C)N=C=O + O	42	-6	1.1
C=CC(Cl)(C=C)N=C=O + Cl -> C=CC(C=C)N=C=O + ClCl	121	117	-20.5
C=CC(N=C=O)C1CC=CCC1 -> C=CC(C=C)N=C=O + C=CC=C	172	110	-19.2
C=CC(N=C=O)C(C)Br -> C=CC(C=C)N=C=O + Br	85	39	-6.8
C=CC + C=CCN=C=O -> C=CC(C=C)N=C=O + C	-20	-11	1.8
C=CC(CC)N=C=O -> C=CC(C=C)N=C=O + [H][H]	133	99	-17.3
C=CC(N=C=O)C(C)Cl -> C=CC(C=C)N=C=O + Cl	78	32	-5.5
NCc1[nH]nnc1CCl + Cl -> Cc1nn[nH]c1CN + ClCl	114	110	-19.2
Cc1nn[nH]c1C(N)Cl + Cl -> Cc1nn[nH]c1CN + ClCl	135	132	-23.1